Computed vibrations (gas phase, harmonic)

**COC(=O)c1ccc(-c2ccccc2)nn1, C12H10N2O2**

Frequencies (harmonic, cm-1): 32, 46, 62, 87, 122, 157, 167, 198, 246, 300, 331, 381, 406, 409, 435, 471, 517, 566, 624, 651, 674, 705, 742, 769, 778, 825, 852, 860, 884, 942, 993, 1004, 1010, 1015, 1018, 1033, 1054, 1065, 1103, 1125, 1170, 1174, 1176, 1185, 1202, 1229, 1291, 1317, 1341, 1356, 1391, 1455, 1481, 1490, 1497, 1506, 1535, 1596, 1624, 1633, 1653, 1773, 3067, 3149, 3180, 3187, 3188, 3198, 3206, 3208, 3216, 3225
Zero-point energy: 125.2 kcal/mol
Entropy at 298.15 K (vibrations below 60 cm^-1 counted as 60): 485.6 J/(mol K)
Rotational constants (GHz): 2.135, 0.219, 0.201

**O=C(O)c1cc(CCl)[nH]n1, C5H5ClN2O2**

Frequencies (harmonic, cm-1): 24, 77, 112, 161, 192, 311, 326, 437, 539, 563, 622, 636, 674, 716, 755, 770, 790, 848, 927, 998, 1041, 1112, 1181, 1202, 1235, 1296, 1324, 1366, 1445, 1481, 1497, 1521, 1614, 1840, 3098, 3167, 3283, 3657, 3723
Zero-point energy: 66.6 kcal/mol
Entropy at 298.15 K (vibrations below 60 cm^-1 counted as 60): 398.7 J/(mol K)
Rotational constants (GHz): 3.830, 0.503, 0.463

**N=C(CB(O)O)C(F)(F)F, C3H5BF3NO2**

Frequencies (harmonic, cm-1): 27, 45, 92, 150, 233, 244, 320, 382, 405, 446, 482, 506, 587, 588, 632, 702, 797, 811, 825, 882, 959, 1012, 1034, 1141, 1199, 1207, 1233, 1263, 1273, 1382, 1420, 1455, 1471, 1717, 3040, 3074, 3492, 3619, 3858
Zero-point energy: 62.9 kcal/mol
Entropy at 298.15 K (vibrations below 60 cm^-1 counted as 60): 411.3 J/(mol K)
Rotational constants (GHz): 2.692, 0.700, 0.618

**CC(=O)O[C@@H](Cc1ccc(C#N)cc1)C(=O)O, C12H11NO4**

Frequencies (harmonic, cm-1): 24, 33, 38, 51, 69, 84, 104, 125, 141, 160, 186, 254, 304, 343, 362, 395, 408, 428, 481, 525, 548, 562, 583, 600, 639, 656, 692, 698, 746, 760, 840, 842, 855, 866, 958, 959, 979, 990, 1017, 1042, 1073, 1073, 1124, 1132, 1173, 1200, 1220, 1229, 1238, 1269, 1286, 1320, 1346, 1353, 1376, 1412, 1427, 1445, 1480, 1487, 1491, 1549, 1614, 1662, 1812, 1840, 2281, 3060, 3067, 3091, 3117, 3143, 3179, 3184, 3192, 3210, 3211, 3774
Zero-point energy: 133.6 kcal/mol
Entropy at 298.15 K (vibrations below 60 cm^-1 counted as 60): 546.6 J/(mol K)
Rotational constants (GHz): 0.906, 0.237, 0.208

**C[C@@H]([C@@H]1CN[C@@H]2CCCCO[C@@H]2C1)[C@@]12OCC[C@@H]1O2, C15H25NO3**

Frequencies (harmonic, cm-1): 29, 43, 55, 87, 131, 158, 170, 191, 217, 219, 235, 240, 253, 285, 295, 325, 380, 395, 404, 420, 442, 468, 503, 523, 537, 558, 624, 641, 667, 711, 731, 778, 812, 828, 842, 859, 865, 875, 904, 926, 935, 939, 956, 964, 972, 985, 989, 1011, 1020, 1040, 1053, 1069, 1085, 1100, 1110, 1124, 1139, 1151, 1155, 1162, 1172, 1184, 1203, 1208, 1225, 1234, 1250, 1256, 1278, 1289, 1298, 1299, 1317, 1322, 1326, 1341, 1344, 1356, 1368, 1378, 1387, 1396, 1401, 1402, 1405, 1408, 1414, 1420, 1423, 1476, 1483, 1485, 1492, 1497, 1498, 1502, 1507, 1510, 1516, 1523, 1525, 2952, 3011, 3017, 3018, 3027, 3028, 3034, 3035, 3040, 3042, 3049, 3057, 3067, 3078, 3080, 3083, 3084, 3087, 3091, 3117, 3123, 3138, 3139, 3182, 3502
Zero-point energy: 247.3 kcal/mol
Entropy at 298.15 K (vibrations below 60 cm^-1 counted as 60): 546.4 J/(mol K)
Rotational constants (GHz): 1.000, 0.179, 0.173

**C[C@@H]([C@@H]1CN[C@H]2CCCCO[C@H]2C1)[C@@]12OCC[C@@H]1O2, C15H25NO3**

Frequencies (harmonic, cm-1): 28, 41, 46, 77, 79, 127, 168, 179, 201, 212, 229, 252, 268, 277, 304, 333, 338, 363, 372, 404, 436, 479, 500, 554, 563, 579, 652, 682, 697, 709, 730, 776, 800, 804, 844, 864, 866, 876, 894, 921, 929, 941, 949, 972, 975, 983, 1006, 1022, 1033, 1049, 1058, 1066, 1078, 1093, 1111, 1122, 1131, 1145, 1156, 1162, 1169, 1180, 1210, 1217, 1239, 1248, 1256, 1264, 1274, 1291, 1297, 1303, 1318, 1324, 1336, 1342, 1351, 1360, 1367, 1376, 1383, 1385, 1394, 1397, 1400, 1402, 1413, 1419, 1434, 1473, 1482, 1484, 1485, 1492, 1499, 1501, 1508, 1515, 1521, 1525, 1534, 2976, 3002, 3006, 3009, 3024, 3028, 3028, 3030, 3041, 3044, 3052, 3059, 3065, 3077, 3078, 3080, 3090, 3094, 3106, 3113, 3116, 3133, 3139, 3176, 3505
Zero-point energy: 247.2 kcal/mol
Entropy at 298.15 K (vibrations below 60 cm^-1 counted as 60): 554.7 J/(mol K)
Rotational constants (GHz): 0.844, 0.204, 0.185